**Conformers of COc1ccc(F)c(C#Cc2nnns2)c1 (computed, isolated molecules, atoms numbered as in the SMILES, hydrogens last, ±0.4 kJ/mol)**

| conformer | shape | energy above the lowest (kJ/mol) |
| --- | --- | --- |
| 1 | C1-O2-C3-C4 180° | 0.0 |
| 2 | C1-O2-C3-C4 0° | 2.5 |
| 3 | C1-O2-C3-C4 -1° | 4.8 |